**Vibrations (calculated, isolated molecules, harmonic)**

**COC(=O)C/C=N/CC(F)(F)F, C6H8F3NO2**

Frequencies (harmonic, cm-1): 22, 24, 62, 68, 72, 147, 171, 217, 266, 281, 306, 358, 382, 457, 529, 543, 580, 603, 670, 724, 843, 878, 914, 986, 1012, 1034, 1088, 1127, 1184, 1186, 1193, 1209, 1228, 1245, 1302, 1320, 1363, 1400, 1440, 1452, 1481, 1486, 1497, 1508, 1736, 1794, 3024, 3050, 3055, 3069, 3115, 3131, 3152, 3186
Zero-point energy: 91.7 kcal/mol
Entropy at 298.15 K (vibrations below 60 cm^-1 counted as 60): 473.6 J/(mol K)
Rotational constants (GHz): 3.335, 0.281, 0.275

**N#CC[P@@H]c1ccc(C(F)(F)F)cc1, C9H7F3NP**

Frequencies (harmonic, cm-1): 7, 34, 53, 76, 116, 150, 175, 244, 271, 283, 361, 391, 403, 412, 483, 490, 514, 585, 606, 641, 658, 710, 736, 763, 796, 847, 859, 874, 941, 977, 980, 994, 1037, 1085, 1128, 1133, 1180, 1203, 1210, 1213, 1237, 1313, 1344, 1358, 1428, 1450, 1540, 1614, 1657, 2287, 2422, 3068, 3121, 3179, 3198, 3208, 3218
Zero-point energy: 89.0 kcal/mol
Entropy at 298.15 K (vibrations below 60 cm^-1 counted as 60): 481.4 J/(mol K)
Rotational constants (GHz): 1.340, 0.295, 0.269